**Calculated vibrations (gas phase, harmonic)**

CC#Cc1ccccc1, C9H8

Vibrational wavenumbers, cm⁻¹: 13, 88, 90, 240, 288, 384, 400, 408, 519, 535, 631, 702, 710, 769, 858, 933, 986, 989, 1006, 1019, 1052, 1055, 1057, 1097, 1173, 1197, 1292, 1307, 1352, 1420, 1477, 1491, 1492, 1531, 1620, 1650, 2305, 3047, 3120, 3123, 3183, 3191, 3200, 3206, 3212
Zero-point energy: 3.746 eV
Entropy at 298.15 K (vibrations below 60 cm^-1 counted as 60): 379.9 J/(mol K)
Rotational constants (GHz): 5.539, 0.825, 0.721

CC(=O)C#CCc1ccc(F)cc1, C11H9FO

Vibrational wavenumbers, cm⁻¹: 12, 22, 39, 109, 123, 130, 160, 247, 317, 341, 367, 413, 423, 442, 506, 529, 584, 609, 641, 697, 714, 762, 829, 839, 854, 933, 970, 976, 985, 1035, 1047, 1057, 1116, 1180, 1212, 1238, 1260, 1267, 1302, 1324, 1357, 1398, 1450, 1471, 1472, 1480, 1554, 1646, 1661, 1740, 2286, 3032, 3048, 3078, 3122, 3166, 3178, 3192, 3217, 3218
Zero-point energy: 4.549 eV
Entropy at 298.15 K (vibrations below 60 cm^-1 counted as 60): 466.8 J/(mol K)
Rotational constants (GHz): 2.105, 0.296, 0.265

CC(=O)CC#C[C@@H]1CO1, C7H8O2

Vibrational wavenumbers, cm⁻¹: 19, 32, 57, 130, 141, 190, 295, 346, 392, 464, 514, 527, 590, 741, 786, 845, 853, 909, 1004, 1017, 1054, 1094, 1155, 1165, 1192, 1207, 1255, 1281, 1311, 1400, 1420, 1457, 1469, 1482, 1525, 1781, 2318, 3038, 3048, 3115, 3118, 3118, 3159, 3170, 3219
Zero-point energy: 3.621 eV
Entropy at 298.15 K (vibrations below 60 cm^-1 counted as 60): 414.2 J/(mol K)
Rotational constants (GHz): 4.068, 0.678, 0.632